Isomers, computed (gas phase, 298.15 K)

**C7H11BrO3S (±2 kJ/mol)**

isomer	relative enthalpy (kJ/mol)
CS(=O)(=O)[C@H]1C[C@H](Br)CCC1=O	0
CS(=O)(=O)[C@H]1CCC(=O)[C@H](Br)C1	6

**C8H15ClS (±0.8 kJ/mol)**

isomer	relative enthalpy (kJ/mol)
CC(C)[C@H]1CCCS[C@H]1Cl	0
CC(C)[C@H]1CCCS[C@@H]1Cl	5

**C17H32O3SSi (±1.3 kJ/mol)**

isomer	relative enthalpy (kJ/mol)
C=C([C@]1(CCO)C[C@H](S)CCCC[C@H]1C(=O)OC)[Si](C)(C)C	0
C=C([C@]1(CCO)C[C@H](S)CCCC[C@@H]1C(=O)OC)[Si](C)(C)C	5
C=C([C@]1(CCO)C[C@@H](S)CCCC[C@H]1C(=O)OC)[Si](C)(C)C	6
C=C([C@]1(CCO)C[C@@H](S)CCCC[C@@H]1C(=O)OC)[Si](C)(C)C	7